Proton affinities (calculated, gas phase, 298.15 K, from a machine-learned potential, ±2 kJ/mol)

O=C(O)C1C=N1

| ion formed | atom | proton affinity (kJ/mol) |
| --- | --- | --- |
| OC(=[OH+])C1C=N1 | O | 798.6 |
| O=C(O)C1C=[NH+]1 | N | 778.5 |

CSc1ccnnc1

| ion formed | atom | proton affinity (kJ/mol) |
| --- | --- | --- |
| CSc1cc[nH+]nc1 | N | 948.4 |
| CSc1ccn[nH+]c1 | N | 933.0 |
| C[SH+]c1ccnnc1 | S | 771.9 |

CC(C)C=COS(C)(=O)=O

| ion formed | atom | proton affinity (kJ/mol) |
| --- | --- | --- |
| CC(C)C=COS(C)(=O)=[OH+] | O | 794.7 |
| CC(C)C=C[OH+]S(C)(=O)=O | O | 735.8 |

CN(C)CC(=O)Nc1ccccc1

| ion formed | atom | proton affinity (kJ/mol) |
| --- | --- | --- |
| C[NH+](C)CC(=O)Nc1ccccc1 | N | 962.7 |